Relaxed molecules: calculated positions (Å); atoms in the order of the SMILES, hydrogens last

atom,x (Å),y (Å),z (Å)
C1,-1.947,3.814,-0.532
C2,-1.078,2.680,-0.093
O3,-0.923,2.296,1.037
O4,-0.470,2.090,-1.148
C5,0.327,0.977,-0.782
C6,-0.530,-0.141,-0.231
O7,-1.699,-0.272,-0.496
C8,0.112,-1.175,0.693
O9,-0.823,-2.097,1.124
S10,1.428,-2.013,-0.234
C11,1.892,-3.319,0.852
O12,0.845,-2.578,-1.414
O13,2.511,-1.076,-0.346
H14,-1.410,4.457,-1.223
H15,-2.810,3.406,-1.056
H16,-2.277,4.371,0.337
H17,1.089,1.257,-0.059
H18,0.814,0.629,-1.691
H19,0.600,-0.671,1.530
H20,-1.620,-1.925,0.599
H21,2.274,-2.895,1.775
H22,1.023,-3.946,1.026
H23,2.673,-3.868,0.330

SMILES: CC(=O)OCC(=O)[C@@H](O)S(C)(=O)=O


atom,x (Å),y (Å),z (Å)
O1,-3.016,0.217,1.122
C2,-2.275,0.268,2.074
C3,-0.781,0.438,2.001
C4,-0.421,1.790,2.629
C5,1.089,1.942,2.736
C6,1.762,1.562,1.449
C7,1.154,0.869,0.484
C8,-0.242,0.320,0.581
C9,-0.281,-1.143,0.102
C10,-0.045,-1.272,-1.377
C11,1.166,-1.735,-1.888
C12,1.376,-1.818,-3.262
C13,0.371,-1.438,-4.143
C14,-0.843,-0.977,-3.644
C15,-1.048,-0.895,-2.273
H16,-2.688,0.225,3.100
H17,-0.340,-0.347,2.631
H18,-0.888,1.892,3.611
H19,-0.823,2.582,1.992
H20,1.342,2.974,2.991
H21,1.472,1.324,3.553
H22,2.787,1.882,1.306
H23,1.690,0.656,-0.433
H24,-0.902,0.892,-0.078
H25,-1.260,-1.560,0.344
H26,0.470,-1.715,0.653
H27,1.951,-2.034,-1.204
H28,2.322,-2.180,-3.641
H29,0.530,-1.503,-5.210
H30,-1.632,-0.683,-4.324
H31,-1.994,-0.538,-1.884

SMILES: O=C[C@@H]1CCC=C[C@H]1Cc1ccccc1


atom,x (Å),y (Å),z (Å)
C1,-1.143,1.220,-0.066
C2,0.039,0.358,-0.487
C3,1.360,1.015,-0.193
O4,1.483,2.032,0.447
B5,0.044,-1.102,0.127
O6,-0.982,-1.465,0.945
O7,1.088,-1.917,-0.210
H8,-1.142,1.369,1.011
H9,-1.094,2.201,-0.535
H10,-2.082,0.743,-0.340
H11,0.042,0.195,-1.573
H12,2.249,0.497,-0.595
H13,-0.935,-2.355,1.294
H14,1.074,-2.793,0.176

SMILES: C[C@@H](C=O)B(O)O


atom,x (Å),y (Å),z (Å)
C1,-1.023,-1.457,-1.883
C2,-1.630,-0.644,-1.233
C3,-2.319,0.320,-0.377
C4,-2.189,-0.053,1.104
C5,-0.749,-0.228,1.510
O6,-0.299,-1.182,2.090
O7,-0.017,0.829,1.123
C8,1.399,0.714,1.322
C9,2.015,-0.135,0.233
C10,1.914,0.516,-1.120
O11,1.629,1.665,-1.326
O12,2.225,-0.347,-2.107
H13,-0.491,-2.167,-2.467
H14,-3.373,0.366,-0.648
H15,-1.891,1.308,-0.543
H16,-2.628,0.738,1.714
H17,-2.703,-0.986,1.320
H18,1.592,0.278,2.298
H19,1.770,1.733,1.278
H20,1.549,-1.119,0.197
H21,3.074,-0.295,0.442
H22,2.148,0.152,-2.930

SMILES: C#CCCC(=O)OCCC(=O)O


atom,x (Å),y (Å),z (Å)
C1,3.524,1.840,-0.206
C2,2.338,1.251,-0.005
C3,1.623,0.624,-1.102
C4,0.435,-0.005,-1.060
C5,-0.392,-0.178,0.150
O6,-0.132,0.206,1.268
O7,-1.521,-0.845,-0.149
C8,-2.409,-1.077,0.983
N9,-3.569,-1.776,0.572
H10,3.978,1.862,-1.189
H11,4.065,2.310,0.602
H12,1.886,1.228,0.974
H13,2.116,0.674,-2.067
H14,0.023,-0.425,-1.965
H15,-1.858,-1.648,1.725
H16,-2.671,-0.109,1.401
H17,-3.341,-2.678,0.181
H18,-4.095,-1.254,-0.113

SMILES: C=C/C=C\C(=O)OCN


atom,x (Å),y (Å),z (Å)
O1,0.159,1.550,-1.561
C2,-0.900,1.574,-0.983
C3,-1.382,0.456,-0.097
C4,-0.368,-0.667,-0.010
C5,0.855,-0.213,0.721
O6,1.009,0.745,1.395
N7,2.054,-1.197,0.595
O8,3.120,-0.821,1.026
O9,1.806,-2.281,0.085
H10,-1.580,2.436,-1.086
H11,-2.329,0.091,-0.499
H12,-1.605,0.876,0.886
H13,-0.071,-1.020,-0.995
H14,-0.767,-1.530,0.522

SMILES: O=CCCC(=O)[N+](=O)[O-]